Isomers (computed, isolated molecules, 298.15 K, machine-learned potential, ±1.4 kJ/mol)

C13H11N7O3S

| isomer | ΔH relative to the lowest isomer listed (kJ/mol) |
| --- | --- |
| COc1nnc2nnccc2c1S[C@H]1C[C@@H]1NC(=O)c1nnco1 | 0 |
| COc1nnc2nnccc2c1S[C@H]1C[C@H]1NC(=O)c1nnco1 | 2 |

C7H9NO2

| isomer | ΔH relative to the lowest isomer listed (kJ/mol) |
| --- | --- |
| CC(=O)Nc1ccc(C)o1 | 0 |
| C=C[C@](O)(C#N)CC(C)=O | 94 |
| C=CC[C@H]1NC(=O)[C@@H]1C=O | 114 |
| CO/C=N/Cc1ccco1 | 137 |
| CC(C)c1cc(C=O)no1 | 146 |
| c1noc2c1CCCCO2 | 167 |
| C=CCN(C#CC)C(=O)O | 175 |
| CC#CCC(=N)C(=O)OC | 181 |
| C#CC/C(=N/C)C(=O)OC | 229 |
| C#C[C@H](C=C)OC(=O)CN | 232 |
| C#CC[C@H]1CN1C(=O)OC | 255 |
| C#C[C@](O)(C#N)CCOC | 278 |

C5H10Si

| isomer | ΔH relative to the lowest isomer listed (kJ/mol) |
| --- | --- |
| C#C[Si](C)(C)C | 0 |
| C=C([SiH3])/C=C/C | 85 |